**Molecules in contact (computed, gas phase, best geometry found, against the relaxed molecules far apart, ±0.004 eV)**

pair	interaction energy (eV)
hydrogen bromide (Br) with ethylene glycol (OCCO)	-0.289
C=CC(=O)CBr with benzene (c1ccccc1)	-0.228
hydrogen fluoride (F) with carbon dioxide (O=C=O)	-0.128
C=CCC(F)F with acetone (CC(C)=O)	-0.198
benzonitrile (N#Cc1ccccc1) with 2-pyridone (O=c1cccc[nH]1)	-0.282
C=C(C)SC with methyl formate (COC=O)	-0.173